Molecules in contact, computed (isolated molecules, best geometry found, against the relaxed molecules far apart, ±0.1 kcal/mol):

pair                                           interaction energy (kcal/mol)
FC(F)F (fluoroform) with [H][H] (hydrogen)     -0.5
NC=O (formamide) with N#N (nitrogen)           -1.6
CO (methanol) with CCl (chloromethane)         -4.0
C#CCCC=O with C#N (hydrogen cyanide)           -5.1
O=N[C@@H](O)C[SiH3] with N (ammonia)           -7.2
O=C[O-] (formate) with COC=O (methyl formate)  -14.7